Proton affinities (computed, isolated molecules, 298.15 K, from a machine-learned potential, ±1.9 kJ/mol)

C=COC(=O)CCF:

ion formed	atom	proton affinity (kJ/mol)
C=COC(=[OH+])CCF	O	823.8
C=C[OH+]C(=O)CCF	O	746.3

O=C(S)COC(F)(F)F:

ion formed	atom	proton affinity (kJ/mol)
[OH+]=C(S)COC(F)(F)F	O	779.9
O=C([SH2+])COC(F)(F)F	S	721.1

FC(F)(F)CCCS:

ion formed	atom	proton affinity (kJ/mol)
FC(F)(F)CCC[SH2+]	S	783.8

COc1cncc(N)c1:

ion formed	atom	proton affinity (kJ/mol)
COc1c[nH+]cc(N)c1	N	966.5
COc1cncc([NH3+])c1	N	863.9
C[OH+]c1cncc(N)c1	O	776.9

C=NOC(=O)CO:

ion formed	atom	proton affinity (kJ/mol)
C=NOC(=[OH+])CO	O	833.0
C=[NH+]OC(=O)CO	N	824.9
C=N[OH+]C(=O)CO	O	739.4